Calculated positions (Å) and forces (eV/Å, ±0.009), distorted molecules. Atoms in the order of the SMILES, hydrogens last

## FC(F)(F)COCOCc1ccco1

Energy above the relaxed shape: 7.215 eV

atom  x (Å)   y (Å)   z (Å)   Fx (eV/Å)  Fy (eV/Å)  Fz (eV/Å)
F1    4.128   0.235   -0.566  3.592      3.399      1.010
C2    3.469   -0.685  -1.028  -5.448     -4.135     -4.608
F3    4.087   -1.589  -1.905  0.646      1.817      0.533
F4    3.072   -1.462  -0.079  -0.385     -1.450     2.495
C5    2.029   -0.224  -1.807  8.329      6.683      3.792
O6    1.485   0.411   -0.701  -2.011     1.139      0.675
C7    0.241   0.919   -1.060  1.041      2.246      -3.534
O8    -0.654  -0.066  -1.227  0.287      1.590      -5.652
C9    -0.932  -0.752  -0.209  -1.790     -10.583    3.872
C10   -1.789  -0.335  0.803   1.161      6.235      3.390
C11   -1.354  0.282   2.036   -4.709     -0.877     -3.506
C12   -2.393  1.028   2.566   -5.694     -2.714     -1.654
C13   -3.503  0.597   1.685   -0.814     5.907      -0.905
O14   -2.934  0.335   0.432   -1.612     -3.399     2.391
H15   1.758   -1.141  -1.922  -2.711     -5.104     -2.542
H16   2.562   0.655   -2.318  -1.735     -1.926     -1.422
H17   0.263   1.524   -2.104  0.323      -1.606     1.950
H18   -0.180  1.635   -0.438  0.150      1.239      2.210
H19   -1.566  -1.760  -0.499  1.328      1.931      -0.648
H20   -0.192  -1.395  0.398   0.384      1.497      -1.204
H21   -0.515  0.329   2.498   5.838      -0.766     2.283
H22   -2.775  1.343   3.519   1.052      0.316      0.561
H23   -4.595  1.109   1.566   2.775      -1.437     0.511

## C=CCN/C=C/C(F)(F)F

Energy above the relaxed shape: 7.909 eV

atom  x (Å)   y (Å)   z (Å)   Fx (eV/Å)  Fy (eV/Å)  Fz (eV/Å)
C1    1.702   -2.185  2.153   -1.052     -4.565     2.418
C2    0.500   -1.878  1.649   0.638      -0.186     2.141
C3    0.374   -0.573  0.940   -1.659     0.289      0.451
N4    -0.315  -0.908  -0.258  -1.280     4.648      -2.380
C5    -0.599  0.233   -1.223  1.416      -7.557     3.562
C6    -0.628  1.444   -0.951  -0.104     5.041      1.076
C7    -1.237  2.460   -1.922  38.058     -17.673    -7.751
F8    -0.220  3.508   -2.134  0.628      0.157      0.362
F9    -1.246  1.959   -3.032  -1.525     -3.393     -7.701
F10   -2.026  2.933   -1.569  -37.359    21.286     15.023
H11   2.580   -1.661  1.945   1.154      0.855      -0.210
H12   1.843   -3.227  2.890   -0.392     3.195      -2.360
H13   -0.383  -2.518  1.963   0.991      1.175      -0.851
H14   -0.400  0.065   1.403   0.552      -0.164     0.725
H15   1.290   0.078   0.913   -0.343     -0.996     -0.365
H16   0.011   -1.654  -0.772  1.155      -1.827     -1.053
H17   -0.830  -0.206  -2.080  -1.058     -1.312     -3.871
H18   -0.404  1.694   0.051   0.180      1.028      0.787

## C=CO[C@H](/C=C/C)C(C)C

Energy above the relaxed shape: 0.154 eV

atom  x (Å)   y (Å)   z (Å)   Fx (eV/Å)  Fy (eV/Å)  Fz (eV/Å)
C1    0.167   0.694   2.885   0.008      -0.078     -0.050
C2    -0.215  1.670   2.059   0.541      -3.486     -1.152
O3    -0.481  1.608   0.735   -0.003     -0.084     -0.101
C4    -0.351  0.340   0.082   -0.002     0.023      -0.016
C5    1.094   0.054   -0.183  -0.014     0.012      0.002
C6    1.721   -1.063  0.181   -0.002     -0.021     0.013
C7    3.155   -1.366  -0.106  0.012      -0.032     -0.010
C8    -1.185  0.435   -1.195  -0.008     -0.001     0.038
C9    -2.634  0.772   -0.866  0.008      -0.033     0.018
C10   -1.107  -0.864  -1.987  -0.005     -0.005     -0.019
H11   0.310   0.940   3.925   -0.001     0.005      0.004
H12   0.355   -0.318  2.569   0.002      -0.005     0.016
H13   -0.354  2.599   2.388   -0.541     3.632      1.285
H14   -0.779  -0.439  0.724   0.000      -0.001     0.003
H15   1.631   0.829   -0.723  0.003      0.007      -0.003
H16   1.161   -1.818  0.726   0.000      0.001      -0.001
H17   3.251   -2.271  -0.708  -0.003     0.018      0.012
H18   3.709   -1.537  0.817   -0.006     0.004      -0.003
H19   3.628   -0.546  -0.643  0.006      0.011      -0.007
H20   -0.760  1.245   -1.794  0.007      0.008      -0.013
H21   -3.075  -0.016  -0.250  0.007      0.013      -0.015
H22   -2.711  1.710   -0.323  0.000      0.010      0.003
H23   -3.223  0.850   -1.779  -0.011     0.002      -0.016
H24   -0.089  -1.097  -2.291  -0.005     0.001      0.002
H25   -1.727  -0.797  -2.880  0.008      -0.002     0.008
H26   -1.478  -1.699  -1.387  0.000      0.003      -0.001

## CC(C)CSSCOc1ccccc1

Energy above the relaxed shape: 1.150 eV

atom  x (Å)   y (Å)   z (Å)   Fx (eV/Å)  Fy (eV/Å)  Fz (eV/Å)
C1    -0.427  2.235   2.646   -2.166     -0.283     2.411
C2    -0.112  1.198   1.659   1.462      -1.280     -1.383
C3    1.420   0.876   1.723   -3.137     -0.324     1.295
C4    -0.864  -0.119  1.819   -1.777     1.494      1.571
S5    -2.747  0.040   1.485   1.212      0.051      -0.083
S6    -2.762  0.489   -0.531  0.161      1.304      1.598
C7    -2.589  -1.076  -1.220  0.701      -1.624     -0.566
O8    -1.397  -1.842  -1.000  0.664      1.809      -0.747
C9    -0.222  -1.271  -1.514  1.739      -3.481     2.194
C10   0.966   -2.042  -1.075  -3.566     1.972      -0.986
C11   2.148   -1.621  -1.534  2.677      0.384      -0.940
C12   2.318   -0.566  -2.431  -2.903     1.882      -0.217
C13   1.172   0.191   -2.823  2.289      -2.187     0.913
C14   -0.046  -0.212  -2.347  -2.655     0.988      -0.795
H15   -0.189  1.908   3.702   -0.122     0.199      -1.010
H16   0.126   3.117   2.465   0.464      1.014      -0.239
H17   -1.531  2.462   2.653   1.044      0.004      -0.055
H18   -0.339  1.581   0.665   0.058      0.028      -0.195
H19   1.991   1.713   1.596   1.385      2.317      -0.137
H20   1.656   0.219   0.975   0.697      -1.879     -1.810
H21   1.598   0.438   2.685   0.397      -0.282     0.534
H22   -0.820  -0.399  2.887   -0.206     -0.067     -0.296
H23   -0.541  -0.940  1.251   0.616      -0.797     -0.963
H24   -3.349  -1.742  -0.905  -0.819     -0.469     0.388
H25   -2.719  -0.880  -2.261  -0.067     -0.067     -1.105
H26   0.838   -2.891  -0.460  -0.127     -0.618     0.585
H27   3.070   -2.104  -1.272  0.108      -0.472     0.356
H28   3.229   -0.166  -2.760  1.422      -0.164     -0.228
H29   1.222   0.984   -3.517  0.208      0.737      -0.491
H30   -0.917  0.324   -2.743  0.240      -0.190     0.401

## CCC(O)(O)c1ccc(Cl)cc1

Energy above the relaxed shape: 3.353 eV

atom  x (Å)   y (Å)   z (Å)   Fx (eV/Å)  Fy (eV/Å)  Fz (eV/Å)
C1    -0.762  2.216   -0.530  -3.751     2.692      4.943
C2    0.633   1.852   -0.308  2.203      5.300      -1.066
C3    1.058   0.605   -0.924  -4.414     -2.455     0.648
O4    2.408   0.480   -0.893  -0.152     0.128      0.075
O5    0.457   0.407   -2.260  0.405      -1.375     2.914
C6    0.169   -0.394  -0.086  4.469      -2.598     2.936
C7    -0.695  -1.347  -0.550  -4.728     0.836      -2.075
C8    -1.478  -2.194  0.262   7.066      2.601      5.157
C9    -0.968  -2.389  1.626   -1.873     -0.362     -2.525
Cl10  -1.787  -3.615  2.613   0.585      0.805      -0.341
C11   0.120   -1.667  2.086   -0.686     0.039      -1.132
C12   0.698   -0.713  1.285   -1.180     0.974      -2.896
H13   -1.046  3.392   -0.073  1.185      -3.146     -1.581
H14   -1.360  1.636   0.212   -0.126     0.149      -0.630
H15   -1.253  2.115   -1.449  0.001      -0.161     -1.503
H16   1.069   2.596   -1.048  0.803      -0.080     1.233
H17   0.947   2.164   0.790   -0.252     -1.280     -2.428
H18   2.506   -0.432  -1.107  0.946      -1.165     -0.316
H19   0.807   1.094   -2.747  1.114      2.281      -2.039
H20   -1.299  -1.163  -1.502  1.734      -0.254     0.701
H21   -2.234  -2.738  0.012   -4.381     -2.972     -2.050
H22   0.503   -1.868  3.027   0.696      -0.323     1.656
H23   1.575   -0.197  1.608   0.336      0.368      0.317

## C/C=C/C=C\Cl

Energy above the relaxed shape: 0.266 eV

atom  x (Å)   y (Å)   z (Å)   Fx (eV/Å)  Fy (eV/Å)  Fz (eV/Å)
C1    0.237   -2.267  0.539   -0.218     0.247      -1.106
C2    0.003   -1.070  -0.391  0.926      1.673      6.211
C3    0.010   0.201   0.156   -0.164     -1.433     -1.569
C4    -0.203  1.347   -0.703  0.005      0.086      0.075
C5    -0.224  2.629   -0.325  0.001      0.053      -0.017
Cl6   0.005   3.143   1.308   0.004      -0.007     0.014
H7    1.103   -2.832  0.190   0.007      -0.072     0.060
H8    0.399   -1.996  1.579   -0.039     0.251      -0.138
H9    -0.622  -2.938  0.487   0.030      -0.071     0.059
H10   -0.148  -1.219  -1.368  -0.551     -0.523     -3.551
H11   0.172   0.387   1.211   0.005      -0.237     -0.058
H12   -0.361  1.157   -1.759  0.005      0.016      0.028
H13   -0.382  3.445   -1.010  -0.009     0.015      -0.007

## C=C[C@H](OC/C=C/SC)C(=O)OC

Energy above the relaxed shape: 0.509 eV

atom  x (Å)   y (Å)   z (Å)   Fx (eV/Å)  Fy (eV/Å)  Fz (eV/Å)
C1    1.630   3.497   0.800   0.771      -1.184     -0.837
C2    1.840   2.347   0.109   -0.221     2.515      0.282
C3    1.184   1.101   0.474   0.121      -2.244     1.356
O4    2.210   0.052   0.450   -0.911     1.633      -0.674
C5    1.815   -1.131  1.081   -1.198     -0.723     -1.511
C6    0.718   -1.893  0.293   4.273      0.882      -0.846
C7    -0.475  -2.009  0.738   -3.615     0.061      2.015
S8    -1.779  -2.851  -0.058  0.417      -0.557     -0.499
C9    -3.138  -1.842  0.446   -0.876     0.061      1.215
C10   -0.035  0.805   -0.408  -0.816     0.724      -1.415
O11   -1.208  1.015   -0.138  1.408      -0.398     0.399
O12   0.358   0.476   -1.659  -0.561     -0.501     0.415
C13   -0.753  0.167   -2.560  1.785      1.335      0.310
H14   2.108   4.424   0.522   -0.037     -0.015     -0.161
H15   1.055   3.501   1.696   -0.424     -0.018     0.486
H16   2.417   2.385   -0.799  0.165      -0.252     -0.155
H17   0.802   1.151   1.512   0.023      0.116      -0.406
H18   2.704   -1.711  1.073   0.706      -0.637     0.343
H19   1.480   -0.926  2.072   -0.285     0.031      0.958
H20   1.034   -2.263  -0.688  -0.241     0.077      0.350
H21   -0.784  -1.569  1.713   0.380      -0.283     -0.663
H22   -4.037  -2.230  -0.024  0.005      -0.184     -0.008
H23   -3.285  -1.883  1.552   0.133      0.039      -0.814
H24   -3.031  -0.820  0.136   0.233      0.484      -0.117
H25   -0.276  -0.084  -3.477  0.278      -0.173     -0.658
H26   -1.319  -0.627  -2.203  -0.922     -1.406     0.799
H27   -1.345  1.043   -2.659  -0.590     0.622      -0.164

## O=C(O)CCCCC1CCC1

Energy above the relaxed shape: 0.569 eV

atom  x (Å)   y (Å)   z (Å)   Fx (eV/Å)  Fy (eV/Å)  Fz (eV/Å)
O1    0.664   2.339   2.890   0.016      0.005      0.001
C2    -0.488  2.605   2.669   0.014      -0.013     -0.008
O3    -1.366  2.881   3.657   -0.019     0.006      0.039
C4    -1.131  2.704   1.314   -0.001     0.036      -0.030
C5    -0.279  2.102   0.208   -0.098     0.061      0.133
C6    -0.192  0.585   0.285   1.263      0.255      -0.267
C7    0.804   0.043   -0.802  -8.782     -3.515     -1.029
C8    0.745   -1.516  -0.752  1.038      0.846      -0.013
C9    1.454   -2.288  -1.888  -0.008     -0.124     0.062
C10   0.364   -3.376  -1.769  0.036      0.045      0.003
C11   -0.533  -2.328  -1.073  -0.040     0.328      -0.052
H12   -0.868  2.825   4.483   -0.006     0.000      -0.017
H13   -1.314  3.767   1.141   -0.011     0.010      0.004
H14   -2.114  2.233   1.367   0.005      -0.001     0.003
H15   -0.702  2.392   -0.756  0.004      -0.004     -0.004
H16   0.724   2.528   0.260   -0.017     0.001      0.010
H17   -1.198  0.160   0.211   0.219      -0.165     -0.311
H18   0.206   0.293   1.258   -0.075     0.046      0.099
H19   0.295   0.293   -1.792  1.035      0.048      0.869
H20   1.693   0.408   -0.734  5.481      2.237      0.483
H21   1.147   -1.837  0.212   -0.009     -0.119     0.012
H22   2.492   -2.579  -1.742  0.011      -0.013     -0.013
H23   1.364   -1.745  -2.830  -0.013     0.003      0.013
H24   -0.002  -3.834  -2.686  -0.021     0.011      0.016
H25   0.664   -4.159  -1.076  -0.004     0.002      0.003
H26   -1.160  -2.655  -0.246  0.010      0.030      0.012
H27   -1.148  -1.793  -1.799  -0.027     -0.017     -0.015